Geometry, computed (gas phase, Å, at the energy minimum)

CCc1cccc(C(=O)OCF)c1, C10H11FO2

24
CCc1cccc(C(=O)OCF)c1 C10H11FO2
H -0.0786 2.9030 -1.8893
H 1.6496 -1.4428 4.6920
C 0.2334 -0.5445 0.6915
C 1.3961 -0.6642 1.6021
H -0.5624 2.9394 -3.5873
H -2.6846 -0.1551 -1.7902
H -1.1821 -1.5074 1.9868
C -1.0289 -1.0251 1.0341
C -2.0760 -0.8806 0.1327
C -1.8629 -0.2606 -1.0930
O 2.5148 -0.3105 1.3441
H -1.7511 2.5780 -2.3323
O 1.0498 -1.2155 2.8023
H 2.8334 -0.5961 3.6081
H -3.0583 -1.2539 0.3846
H -1.0231 0.4888 -3.5192
C -0.7152 2.4308 -2.6365
C -0.3933 0.9417 -2.7522
C -0.6024 0.2252 -1.4468
H 0.6414 0.8145 -3.0723
C 2.1008 -1.3908 3.7071
H 1.4348 0.4319 -0.7788
F 2.7231 -2.5801 3.4536
C 0.4416 0.0739 -0.5409

Rotational constants (GHz): 1.910, 0.373, 0.328

CCc1cccc(C(=O)OCOC)c1, C11H14O3

28
CCc1cccc(C(=O)OCOC)c1 C11H14O3
O 1.0287 -2.9789 -2.5429
H -2.4611 1.3033 -1.3368
C -0.3276 -0.1724 -1.8145
C 0.3907 0.7613 0.4105
C 0.9388 0.4555 3.6370
C 1.1467 1.6074 2.6552
H -2.9102 2.7462 0.6454
H 2.1582 1.5629 2.2489
C 1.1979 -1.6544 -2.8814
H 0.5898 -1.3669 -3.7388
O -1.1258 -0.2980 -2.7099
C -1.0452 2.2701 1.5951
H -1.2402 2.8968 2.4563
C -0.5511 0.6726 -0.6126
C 0.1533 1.5609 1.5268
H -0.8461 -3.1464 -3.4184
H 1.6678 0.4918 4.4454
H 1.0551 2.5590 3.1803
C -0.3307 -3.3861 -2.4871
H 1.3128 0.2026 0.3314
H -0.3245 -4.4599 -2.3315
H 1.0388 -0.5030 3.1290
C -1.9890 2.1855 0.5755
H -0.0588 0.4984 4.0728
O 0.8753 -0.7850 -1.7848
H 2.2565 -1.5044 -3.0596
C -1.7464 1.3855 -0.5312
H -0.8538 -2.9047 -1.6602

Rotational constants (GHz): 1.171, 0.369, 0.307

CCc1cccc(C(=O)OCS(C)(=O)=O)c1, C11H14O4S

30
CCc1cccc(C(=O)OCS(C)(=O)=O)c1 C11H14O4S
H 3.6507 -1.3416 -1.6453
C -1.4973 -0.1816 2.8605
H 2.7341 0.3602 -3.1785
O 0.5968 -1.6338 2.1522
S -2.9790 -1.1499 2.5659
H 2.4778 -1.8379 0.4965
H -0.5515 1.9753 -2.7460
H -0.8871 -0.7003 3.5951
C 2.7480 -0.8096 -1.3813
C 1.1559 3.2769 -2.5574
H -1.8906 -2.5985 1.0577
H -1.7075 -3.1254 2.7621
H 2.2393 3.2358 -2.6661
C 0.5322 1.9134 -2.8510
O -3.7059 -0.5442 1.4925
H -0.4897 1.0863 -0.4656
C -2.3837 -2.7166 2.0179
H -3.2718 -3.3362 1.9134
H 0.9353 3.5885 -1.5371
C 1.0616 0.8480 -1.9311
O -3.5779 -1.3072 3.8582
C 0.4208 0.5657 -0.7274
H -1.8690 0.7651 3.2453
O -0.7875 0.0773 1.6685
C 0.9368 -0.3981 0.1389
C 0.2686 -0.7396 1.4144
H 0.7723 4.0360 -3.2373
C 2.2293 0.1512 -2.2436
H 0.7373 1.6318 -3.8845
C 2.1015 -1.0911 -0.1870

Rotational constants (GHz): 0.949, 0.230, 0.202

CN(C)COC(=O)c1cccc(C(N)=O)c1, C11H14N2O3

30
CN(C)COC(=O)c1cccc(C(N)=O)c1 C11H14N2O3
H 1.3967 -2.0850 3.8921
H -0.7596 1.7720 -1.4541
C -1.1563 -2.0296 -1.9949
H -0.2306 1.0373 3.1523
H 3.0257 -1.4475 3.6437
H 2.0131 -1.8463 2.2449
O -0.2773 -0.4715 1.7280
N -1.5325 2.4018 -3.8823
H 2.3596 0.5536 1.4756
C 0.1073 0.0102 3.0644
H -1.4904 -1.5424 -4.0703
C 2.0062 -1.4386 3.2627
O -1.2621 0.6141 -5.2345
C -0.7541 -0.1480 -0.5491
H -1.7443 2.9635 -4.6870
H -0.7730 -2.1829 0.1182
C 2.3027 0.8378 2.5345
C -1.1730 0.2085 -2.8983
H -1.8297 2.7325 -2.9847
H -1.2566 -3.0958 -2.1378
C -1.3310 1.0744 -4.1103
C -0.8988 0.7151 -1.6330
C -0.8857 -1.5230 -0.7283
C -1.2933 -1.1702 -3.0756
N 1.4921 -0.0813 3.3159
H 3.3136 0.8479 2.9383
H 1.8846 1.8391 2.5970
H -0.4362 -0.6495 3.7340
O -0.3681 1.6477 0.9609
C -0.4490 0.4560 0.7777

Rotational constants (GHz): 1.236, 0.237, 0.215